**Bond dissociation enthalpies of CC(C)(C)C1CCCC(S)N1, computed (isolated molecules, 298.15 K, ±0.5 kcal/mol)**

bond,radicals formed,bond dissociation enthalpy (kcal/mol)
C-S,CC(C)(C)C1CCC[CH]N1 + [SH],69.5
C-C,C[C](C)C + SC1CCC[CH]N1,79.0
C-C,[CH3] + C[C](C)C1CCCC(S)N1,85.8
S-H,CC(C)(C)C1CCCC([S])N1 + [H],87.2
C-H,CC(C)(C)C1CCC[C](S)N1 + [H],88.3
C-H,CC(C)(C)[C]1CCCC(S)N1 + [H],91.6
N-H,CC(C)(C)C1CCCC(S)[N]1 + [H],95.6
C-H,CC(C)(C)C1CC[CH]C(S)N1 + [H],98.5
C-H,CC(C)(C)C1C[CH]CC(S)N1 + [H],99.0
C-H,CC(C)(C)C1[CH]CCC(S)N1 + [H],100.1
C-H,[CH2]C(C)(C)C1CCCC(S)N1 + [H],101.5